A distorted molecule, computed positions (Å), relaxed positions (Å), forces (meV/Å, ±9) and work on the way back, half of force times distance (meV). Atoms in the order of the SMILES, hydrogens last

CO/C(CS)=N\C[SiH3]

C1: at (-1.035, -2.052, 0.890); relaxed (-1.040, -2.041, 0.874); force (-617, 471, -404); work (7)
O2: at (-0.090, -1.000, 0.676); relaxed (-0.103, -0.989, 0.667); force (-438, 456, -173); work (6)
C3: at (-0.566, 0.273, 0.443); relaxed (-0.556, 0.270, 0.440); force (1242, 157, 281); work (6)
C4: at (-2.019, 0.504, 0.150); relaxed (-2.006, 0.509, 0.147); force (776, 279, -286); work (6)
S5: at (-2.436, -0.013, -1.534); relaxed (-2.449, 0.000, -1.545); force (-697, -522, 151); work (0)
N6: at (0.242, 1.272, 0.424); relaxed (0.239, 1.259, 0.409); force (-80, -595, -216); work (6)
C7: at (1.711, 1.033, 0.601); relaxed (1.658, 1.009, 0.606); force (-2707, -2778, 65); work (105)
Si8: at (2.459, 0.675, -1.034); relaxed (2.457, 0.711, -1.070); force (-424, 141, -1590); work (32)
H9: at (-1.712, -2.156, 0.011); relaxed (-1.692, -2.164, 0.012); force (529, -48, 637); work (6)
H10: at (-0.444, -2.943, 1.030); relaxed (-0.442, -2.937, 1.006); force (56, -199, -31); work (0)
H11: at (-1.625, -1.858, 1.796); relaxed (-1.629, -1.870, 1.774); force (135, -101, -211); work (3)
H12: at (-2.669, -0.059, 0.782); relaxed (-2.667, -0.056, 0.800); force (-424, -375, 479); work (3)
H13: at (-2.204, 1.558, 0.288); relaxed (-2.200, 1.567, 0.274); force (-93, 147, -28); work (1)
H14: at (-1.547, 0.730, -2.142); relaxed (-1.537, 0.770, -2.149); force (582, 496, -329); work (14)
H15: at (2.092, 1.890, 1.020); relaxed (2.103, 1.900, 1.048); force (1064, 1834, 1043); work (30)
H16: at (1.839, 0.142, 1.256); relaxed (1.858, 0.160, 1.266); force (256, 674, -173); work (8)
H17: at (1.747, -0.435, -1.799); relaxed (1.784, -0.412, -1.751); force (384, 501, 575); work (27)
H18: at (3.876, 0.396, -0.891); relaxed (3.891, 0.394, -0.900); force (474, -271, 82); work (3)
H19: at (2.361, 1.909, -1.874); relaxed (2.331, 1.920, -1.906); force (-14, -267, 129); work (-3)

Sum of the work: 258 meV. Energy above the relaxed shape: 257 meV